# Calculated conformers of CC(C)c1nccc(C#N)n1 (gas phase, atoms numbered as in the SMILES, hydrogens last, ±0.4 kJ/mol)

{"conformer": "1", "shape": "C1-C2-C4-N5 -118°", "relative_energy_kj_per_mol": 0.00}
{"conformer": "2", "shape": "C1-C2-C4-N5 -62°", "relative_energy_kj_per_mol": 0.03}